## Conformers, calculated (gas phase, atoms numbered as in the SMILES, hydrogens last, ±0.1 kcal/mol)

### CCC(=O)CC(=O)Cl

| conformer | shape | energy above the lowest (kcal/mol) |
| --- | --- | --- |
| 1 | C1-C2-C3-O4 -7°; C2-C3-C5-C6 -75°; C3-C5-C6-O7 4° | 0.00 |
| 2 | C1-C2-C3-O4 1°; C2-C3-C5-C6 -46°; C3-C5-C6-O7 113° | 0.05 |
| 3 | C1-C2-C3-O4 -6°; C2-C3-C5-C6 161°; C3-C5-C6-O7 107° | 0.21 |
| 4 | C1-C2-C3-O4 136°; C2-C3-C5-C6 -55°; C3-C5-C6-O7 -3° | 1.11 |
| 5 | C1-C2-C3-O4 -88°; C2-C3-C5-C6 73°; C3-C5-C6-O7 -1° | 1.30 |

### CC(=O)CC/N=C/CO

| conformer | shape | energy above the lowest (kcal/mol) |
| --- | --- | --- |
| 1 | C1-C2-C4-C5 -163°; C2-C4-C5-N6 71°; C4-C5-N6-C7 -114°; N6-C7-C8-O9 0°; C7-C8-O9-H20 1°; hydrogen bond O9-H···N6 2.03 Å | 0.00 |
| 2 | C1-C2-C4-C5 -175°; C2-C4-C5-N6 176°; C4-C5-N6-C7 123°; N6-C7-C8-O9 1°; C7-C8-O9-H20 -2°; hydrogen bond O9-H···N6 2.04 Å | 1.21 |
| 3 | C1-C2-C4-C5 -46°; C2-C4-C5-N6 -55°; C4-C5-N6-C7 -120°; N6-C7-C8-O9 0°; C7-C8-O9-H20 -3°; hydrogen bond O9-H···N6 2.06 Å | 2.27 |
| 4 | C1-C2-C4-C5 95°; C2-C4-C5-N6 -177°; C4-C5-N6-C7 -119°; N6-C7-C8-O9 -1°; C7-C8-O9-H20 1°; hydrogen bond O9-H···N6 2.04 Å | 2.61 |

### CC(=O)CC/N=C\CO

| conformer | shape | energy above the lowest (kcal/mol) |
| --- | --- | --- |
| 1 | C1-C2-C4-C5 -161°; C2-C4-C5-N6 71°; C4-C5-N6-C7 -118°; N6-C7-C8-O9 8°; C7-C8-O9-H20 57°; hydrogen bond O9-H···O3 1.88 Å | 0.00 |
| 2 | C1-C2-C4-C5 -159°; C2-C4-C5-N6 72°; C4-C5-N6-C7 -124°; N6-C7-C8-O9 -180°; C7-C8-O9-H20 -172° | 1.63 |
| 3 | C1-C2-C4-C5 -161°; C2-C4-C5-N6 71°; C4-C5-N6-C7 -122°; N6-C7-C8-O9 -171°; C7-C8-O9-H20 68° | 2.13 |
| 4 | C1-C2-C4-C5 -69°; C2-C4-C5-N6 -34°; C4-C5-N6-C7 -69°; N6-C7-C8-O9 109°; C7-C8-O9-H20 -52°; hydrogen bond O9-H···O3 1.97 Å | 2.51 |

### CO[C@]1(O)C[C@H](CO)O[C@H]1NC(=O)[C@H]1CCNCOCC1

| conformer | shape | energy above the lowest (kcal/mol) |
| --- | --- | --- |
| 1 | C1-O2-C3-O4 57°; O2-C3-O4-H25 82°; C5-C6-C7-O8 -46°; C6-C7-O8-H31 -39°; O9-C10-N11-C12 -163°; hydrogen bond O4-H···O13 1.87 Å; hydrogen bond O8-H···O2 2.17 Å | 0.00 |
| 2 | C1-O2-C3-O4 -47°; O2-C3-O4-H25 91°; C5-C6-C7-O8 70°; C6-C7-O8-H31 -85°; O9-C10-N11-C12 -164°; hydrogen bond O4-H···O13 1.85 Å | 2.08 |
| 3 | C1-O2-C3-O4 -64°; O2-C3-O4-H25 -62°; C5-C6-C7-O8 -58°; C6-C7-O8-H31 -55°; O9-C10-N11-C12 -119°; hydrogen bond N11-H···O19 2.05 Å | 2.29 |
| 4 | C1-O2-C3-O4 -61°; O2-C3-O4-H25 -67°; C5-C6-C7-O8 70°; C6-C7-O8-H31 -84°; O9-C10-N11-C12 -117° | 4.93 |
| 5 | C1-O2-C3-O4 65°; O2-C3-O4-H25 59°; C5-C6-C7-O8 64°; C6-C7-O8-H31 178°; O9-C10-N11-C12 -110° | 5.90 |

### CO[C@]1(O)C[C@H](CO)O[C@H]1NC(=O)[C@@H]1CCNCOCC1

| conformer | shape | energy above the lowest (kcal/mol) |
| --- | --- | --- |
| 1 | C1-O2-C3-O4 57°; O2-C3-O4-H25 81°; C5-C6-C7-O8 -46°; C6-C7-O8-H31 -38°; O9-C10-N11-C12 -163°; hydrogen bond O4-H···O13 1.89 Å; hydrogen bond O8-H···O2 2.14 Å | 0.00 |
| 2 | C1-O2-C3-O4 57°; O2-C3-O4-H25 83°; C5-C6-C7-O8 -46°; C6-C7-O8-H31 -37°; O9-C10-N11-C12 -161°; hydrogen bond O4-H···O13 1.86 Å; hydrogen bond O8-H···O2 2.12 Å | 3.82 |
| 3 | C1-O2-C3-O4 -59°; O2-C3-O4-H25 87°; C5-C6-C7-O8 -176°; C6-C7-O8-H31 57°; O9-C10-N11-C12 -117° | 5.01 |
| 4 | C1-O2-C3-O4 64°; O2-C3-O4-H25 59°; C5-C6-C7-O8 -176°; C6-C7-O8-H31 55°; O9-C10-N11-C12 -102° | 6.52 |
| 5 | C1-O2-C3-O4 64°; O2-C3-O4-H25 59°; C5-C6-C7-O8 63°; C6-C7-O8-H31 74°; O9-C10-N11-C12 -105° | 6.70 |

### CO[C@]1(O)C[C@@H](CO)O[C@H]1NC(=O)[C@H]1CCNCOCC1

| conformer | shape | energy above the lowest (kcal/mol) |
| --- | --- | --- |
| 1 | C1-O2-C3-O4 59°; O2-C3-O4-H25 -163°; C5-C6-C7-O8 55°; C6-C7-O8-H31 69°; O9-C10-N11-C12 50°; hydrogen bond O4-H···O8 1.84 Å; hydrogen bond O8-H···O13 1.73 Å | 0.00 |
| 2 | C1-O2-C3-O4 61°; O2-C3-O4-H25 -156°; C5-C6-C7-O8 61°; C6-C7-O8-H31 70°; O9-C10-N11-C12 -93°; hydrogen bond O4-H···O8 1.94 Å | 0.09 |
| 3 | C1-O2-C3-O4 -47°; O2-C3-O4-H25 91°; C5-C6-C7-O8 176°; C6-C7-O8-H31 -51°; O9-C10-N11-C12 -163°; hydrogen bond O4-H···O13 1.85 Å | 0.69 |
| 4 | C1-O2-C3-O4 -63°; O2-C3-O4-H25 -64°; C5-C6-C7-O8 178°; C6-C7-O8-H31 -52°; O9-C10-N11-C12 -117° | 1.24 |
| 5 | C1-O2-C3-O4 -65°; O2-C3-O4-H25 -61°; C5-C6-C7-O8 173°; C6-C7-O8-H31 -51°; O9-C10-N11-C12 -113° | 2.05 |